## Computed enthalpies of isomers (isolated molecules, 298.15 K, machine-learned potential, ±1.4 kJ/mol)

### C12H18N6O4S

isomer,ΔH relative to the lowest isomer listed (kJ/mol)
COC(=O)Sc1ncc(NOC(=O)N[C@H]2CC[C@H]3NCN[C@H]32)[nH]1,0
COC(=O)Sc1ncc(NOC(=O)N[C@H]2CC[C@@H]3NCN[C@@H]32)[nH]1,11
COC(=O)Sc1ncc(NOC(=O)N[C@H]2CC[C@@H]3NCN[C@H]32)[nH]1,55
COC(=O)Sc1ncc(NOC(=O)N[C@H]2CC[C@H]3NCN[C@@H]32)[nH]1,64

### C13H23N3O

isomer,ΔH relative to the lowest isomer listed (kJ/mol)
O=C(NC1CCCC1)N[C@H]1C[C@@H]2CCN[C@@H]2C1,0
O=C(NC1CCCC1)N[C@H]1C[C@H]2CCN[C@H]2C1,3
O=C(NC1CCCC1)N[C@H]1C[C@@H]2CCN[C@H]2C1,45
O=C(NC1CCCC1)N[C@H]1C[C@H]2CCN[C@@H]2C1,48

### C3H6N2O2

isomer,ΔH relative to the lowest isomer listed (kJ/mol)
N=C(O)CC(N)=O,0
N[C@H]1N[C@@H]1C(=O)O,110
C/[N+]([O-])=C/C(N)=O,199
NC/C=C/ON=O,393

### C10H9N7O4S3

isomer,ΔH relative to the lowest isomer listed (kJ/mol)
CS(=O)(=O)/C(=N/c1csc(S(C)(=O)=O)n1)n1nc2cnncc2n1,0
CS(=O)(=O)/C(=N\c1csc(S(C)(=O)=O)n1)n1nc2cnncc2n1,0